# Bond lengths and angles (calculated, gas phase, atoms numbered as in the SMILES, hydrogens last)

## CC(C)(C)[C@H]1N[C@@H]1Br

bond: length (Å)
- C1-C2: 1.527
- C2-C3: 1.525
- C2-C4: 1.528
- C2-C5: 1.516
- C5-N6: 1.479
- N6-C7: 1.446
- C7-Br8: 1.917
- C7-C5: 1.472

angle: value (degrees)
- C1-C2-C3: 109.9
- C1-C2-C4: 110.1
- C1-C2-C5: 108.0
- C3-C2-C4: 109.4
- C3-C2-C5: 111.8
- C4-C2-C5: 107.6
- C2-C5-N6: 117.9
- C2-C5-C7: 124.5
- N6-C5-C7: 58.7
- C5-N6-C7: 60.4
- N6-C7-Br8: 119.2
- N6-C7-C5: 60.9
- Br8-C7-C5: 118.6

## c1ccc(O[C@H]2CC[C@H](C3CC3)C2)cc1

bond: length (Å)
- C1:C2: 1.386
- C2:C3: 1.395
- C3:C4: 1.393
- C4-O5: 1.359
- O5-C6: 1.431
- C6-C7: 1.542
- C7-C8: 1.543
- C8-C9: 1.534
- C9-C10: 1.500
- C10-C11: 1.502
- C11-C12: 1.506
- C9-C13: 1.528
- C4:C14: 1.397
- C14:C15: 1.384
- C15:C1: 1.394
- C13-C6: 1.519
- C12-C10: 1.502

angle: value (degrees)
- C2-C1-C15: 119.1
- C1-C2-C3: 121.0
- C2-C3-C4: 119.4
- C3-C4-O5: 124.8
- C3-C4-C14: 119.8
- O5-C4-C14: 115.5
- C4-O5-C6: 118.1
- O5-C6-C7: 111.2
- O5-C6-C13: 105.7
- C7-C6-C13: 104.7
- C6-C7-C8: 105.9
- C7-C8-C9: 105.6
- C8-C9-C10: 114.2
- C8-C9-C13: 102.2

## C#CC/C=C/[C@H](N)OC=C

bond: length (Å)
- C1#C2: 1.205
- C2-C3: 1.464
- C3-C4: 1.503
- C4=C5: 1.330
- C5-C6: 1.499
- C6-N7: 1.428
- C6-O8: 1.444
- O8-C9: 1.352
- C9=C10: 1.336

angle: value (degrees)
- C1-C2-C3: 178.8
- C2-C3-C4: 111.9
- C3-C4-C5: 123.2
- C4-C5-C6: 124.3
- C5-C6-N7: 112.0
- C5-C6-O8: 104.7
- N7-C6-O8: 114.2
- C6-O8-C9: 116.7
- O8-C9-C10: 128.9

## C=CC/C=C/OCC(=C)c1ccc(N)cc1

bond: length (Å)
- C1=C2: 1.332
- C2-C3: 1.505
- C3-C4: 1.496
- C4=C5: 1.333
- C5-O6: 1.361
- O6-C7: 1.414
- C7-C8: 1.512
- C8=C9: 1.336
- C8-C10: 1.477
- C10:C11: 1.398
- C11:C12: 1.388
- C12:C13: 1.395
- C13-N14: 1.396
- C13:C15: 1.397
- C15:C16: 1.385
- C16:C10: 1.398

angle: value (degrees)
- C1-C2-C3: 125.2
- C2-C3-C4: 113.9
- C3-C4-C5: 121.8
- C4-C5-O6: 128.1
- C5-O6-C7: 116.2
- O6-C7-C8: 114.1
- C7-C8-C9: 121.2
- C7-C8-C10: 115.9
- C9-C8-C10: 122.8
- C8-C10-C11: 121.4
- C8-C10-C16: 121.2
- C11-C10-C16: 117.4
- C10-C11-C12: 121.5
- C11-C12-C13: 120.6

## C=CC/C=C\OCC(=C)c1ccc(N)cc1

bond: length (Å)
- C1=C2: 1.332
- C2-C3: 1.504
- C3-C4: 1.496
- C4=C5: 1.332
- C5-O6: 1.364
- O6-C7: 1.423
- C7-C8: 1.500
- C8=C9: 1.339
- C8-C10: 1.477
- C10:C11: 1.399
- C11:C12: 1.385
- C12:C13: 1.397
- C13-N14: 1.396
- C13:C15: 1.395
- C15:C16: 1.387
- C16:C10: 1.398

angle: value (degrees)
- C1-C2-C3: 125.7
- C2-C3-C4: 114.2
- C3-C4-C5: 124.1
- C4-C5-O6: 121.6
- C5-O6-C7: 113.5
- O6-C7-C8: 109.0
- C7-C8-C9: 119.0
- C7-C8-C10: 117.4
- C9-C8-C10: 123.6
- C8-C10-C11: 121.3
- C8-C10-C16: 121.4
- C11-C10-C16: 117.3
- C10-C11-C12: 121.6
- C11-C12-C13: 120.6